Isomers, computed (gas phase, 298.15 K)

C7H13FO (±0.8 kJ/mol):

isomer: enthalpy above the lowest of these (kJ/mol)
OC[C@@H]1CCC[C@@H](F)C1: 0
OC[C@@H]1CCC[C@H](F)C1: 1

C13H12ClNO (±3 kJ/mol):

CC(=O)Cc1ccc(-c2ccc(Cl)cc2)[nH]1: 0
N#Cc1ccc([C@@H]2CC[C@@H](CCl)C2=O)cc1: 19
COc1ccc(-c2ncccc2CCl)cc1: 55
C=C(CCl)CO/C=C\c1ccc(C#N)cc1: 167

C6H10F2O2S (±2 kJ/mol):

COCCSC(=O)CC(F)F: 0
OCCCOC(=S)CC(F)F: 14

C10H9F3O2 (±3 kJ/mol):

COC(=O)[C@@H](c1ccccc1)C(F)(F)F: 0
CC(=O)[C@@H](OC(F)(F)F)c1ccccc1: 26
O=C(CC(F)(F)F)c1cccc(CO)c1: 32
FC(F)(F)O[C@@H](c1ccccc1)[C@H]1CO1: 144

C7H11F3O (±2 kJ/mol):

O[C@H]1CC[C@H](C(F)(F)F)CC1: 0
C=C(C)CCCOC(F)(F)F: 86
C=C(C)[C@@H](CO)CC(F)(F)F: 87
OCC[C@@H]1CC[C@H]1C(F)(F)F: 108
OC[C@@H](CC1CC1)C(F)(F)F: 126

C3H7F2OP (±1.4 kJ/mol):

OC[P@@H]CC(F)F: 0
OCC[P@@H]C(F)F: 21
COC[P@@H]C(F)F: 72